Enthalpies of isomers, computed (gas phase, 298.15 K):

C15H11BrClN (±0.8 kcal/mol)

isomer,relative enthalpy (kcal/mol)
CNc1ccc(Cl)c2cc3cc(Br)ccc3cc12,0.0
N#Cc1ccc(C[C@@H](Br)c2ccc(Cl)cc2)cc1,6.6
N#Cc1ccc([C@@H](Br)Cc2ccc(Cl)cc2)cc1,6.8

C13H12F4O (±0.3 kcal/mol)

isomer,relative enthalpy (kcal/mol)
C=CO[C@@H](/C=C/c1ccc(C(F)(F)F)cc1)CF,0.0
C=CO[C@@H](/C=C\c1ccc(C(F)(F)F)cc1)CF,1.3

C14H15BrN4O3S2 (±0.3 kcal/mol)

isomer,relative enthalpy (kcal/mol)
O=S(=O)(c1nnc[nH]1)[C@@]12[C@H](Br)CC[C@@H]1[C@@H]2OCSc1ccccn1,0.0
O=S(=O)(c1nnc[nH]1)[C@@]12[C@H](Br)CC[C@@H]1[C@H]2OCSc1ccccn1,2.4

C6H10O2 (±0.18 kcal/mol)

isomer,relative enthalpy (kcal/mol)
O/C=C(\CO)C1CC1,0.0
O/C=C(/CO)C1CC1,0.3